## Bond strengths (computed, isolated molecules, 298.15 K, ±0.5 kcal/mol)

### CN(C)c1cccnc1N

bond	radicals formed	bond dissociation enthalpy (kcal/mol)
C-H	CN(C)c1c[c]cnc1N + [H]	113.7
C-H	CN(C)c1[c]ccnc1N + [H]	111.9
C-H	CN(C)c1cc[c]nc1N + [H]	108.1
C-N	CN(C)c1[c]nccc1 + [NH2]	102.9
C-N	C[N]C + Nc1[c]cccn1	95.3
C-H	[CH2]N(C)c1cccnc1N + [H]	93.3
N-H	CN(C)c1cccnc1[NH] + [H]	92.6
C-N	[CH3] + C[N]c1cccnc1N	64.3

### CC1CC(CO)C(=O)O1

bond	radicals formed	bond dissociation enthalpy (kcal/mol)
O-H	CC1CC(C[O])C(=O)O1 + [H]	107.5
C-H	[CH2]C1CC(CO)C(=O)O1 + [H]	103.2
C-H	CC1[CH]C(CO)C(=O)O1 + [H]	99.8
C-O	[CH2]C1CC(C)OC1=O + [OH]	96.8
C-H	C[C]1CC(CO)C(=O)O1 + [H]	96.3
C-H	CC1CC([CH]O)C(=O)O1 + [H]	94.4
C-H	CC1C[C](CO)C(=O)O1 + [H]	93.7
C-C	[CH3] + O=C1O[CH]CC1CO	90.7
C-C	CC1C[CH]C(=O)O1 + [CH2]O	84.3

### C=Cc1ccc(S(C)(=O)=O)s1

bond	radicals formed	bond dissociation enthalpy (kcal/mol)
C-C	[CH]=C + CS(=O)(=O)c1cc[c]s1	121.8
C-H	C=Cc1c[c]c(S(C)(=O)=O)s1 + [H]	117.4
C-H	C=Cc1[c]cc(S(C)(=O)=O)s1 + [H]	116.0
C-H	[CH]=Cc1ccc(S(C)(=O)=O)s1 + [H]	111.8
C-H	[CH2]S(=O)(=O)c1ccc(C=C)s1 + [H]	103.8
C-H	C=[C]c1ccc(S(C)(=O)=O)s1 + [H]	101.4
C-S	C=Cc1cc[c]s1 + C[S](=O)=O	86.1
C-S	C=Cc1ccc([S](=O)=O)s1 + [CH3]	72.4